# Bond lengths and angles, computed (isolated molecules, atoms numbered as in the SMILES, hydrogens last)

## COC(=O)OB(O)[C@H](C#N)[C@](C)(CB(O)O)[C@H]1CC[C@H](/C=N\O)C1

{"bond": "C1-O2", "length_angstrom": 1.437}
{"bond": "O2-C3", "length_angstrom": 1.318}
{"bond": "C3=O4", "length_angstrom": 1.205}
{"bond": "C3-O5", "length_angstrom": 1.347}
{"bond": "O5-B6", "length_angstrom": 1.405}
{"bond": "B6-O7", "length_angstrom": 1.342}
{"bond": "B6-C8", "length_angstrom": 1.586}
{"bond": "C8-C9", "length_angstrom": 1.464}
{"bond": "C9#N10", "length_angstrom": 1.157}
{"bond": "C8-C11", "length_angstrom": 1.569}
{"bond": "C11-C12", "length_angstrom": 1.530}
{"bond": "C11-C13", "length_angstrom": 1.541}
{"bond": "C13-B14", "length_angstrom": 1.588}
{"bond": "B14-O15", "length_angstrom": 1.360}
{"bond": "B14-O16", "length_angstrom": 1.363}
{"bond": "C11-C17", "length_angstrom": 1.549}
{"bond": "C17-C18", "length_angstrom": 1.555}
{"bond": "C18-C19", "length_angstrom": 1.535}
{"bond": "C19-C20", "length_angstrom": 1.527}
{"bond": "C20-C21", "length_angstrom": 1.499}
{"bond": "C21=N22", "length_angstrom": 1.277}
{"bond": "N22-O23", "length_angstrom": 1.405}
{"bond": "C20-C24", "length_angstrom": 1.536}
{"bond": "C24-C17", "length_angstrom": 1.542}

{"angle": "C1-O2-C3", "value_degrees": 119.1}
{"angle": "O2-C3-O4", "value_degrees": 121.9}
{"angle": "O2-C3-O5", "value_degrees": 113.2}
{"angle": "O4-C3-O5", "value_degrees": 124.9}
{"angle": "C3-O5-B6", "value_degrees": 122.1}
{"angle": "O5-B6-O7", "value_degrees": 122.1}
{"angle": "O5-B6-C8", "value_degrees": 115.2}
{"angle": "O7-B6-C8", "value_degrees": 122.7}
{"angle": "B6-C8-C9", "value_degrees": 108.2}
{"angle": "B6-C8-C11", "value_degrees": 116.7}
{"angle": "C9-C8-C11", "value_degrees": 112.2}
{"angle": "C8-C9-N10", "value_degrees": 179.0}
{"angle": "C8-C11-C12", "value_degrees": 107.8}
{"angle": "C8-C11-C13", "value_degrees": 112.5}

## COC(=O)OB(O)[C@H](C#N)[C@](C)(CB(O)O)[C@H]1CC[C@@H](/C=N/O)C1

{"bond": "C1-O2", "length_angstrom": 1.437}
{"bond": "O2-C3", "length_angstrom": 1.318}
{"bond": "C3=O4", "length_angstrom": 1.210}
{"bond": "C3-O5", "length_angstrom": 1.336}
{"bond": "O5-B6", "length_angstrom": 1.403}
{"bond": "B6-O7", "length_angstrom": 1.340}
{"bond": "B6-C8", "length_angstrom": 1.585}
{"bond": "C8-C9", "length_angstrom": 1.462}
{"bond": "C9#N10", "length_angstrom": 1.157}
{"bond": "C8-C11", "length_angstrom": 1.573}
{"bond": "C11-C12", "length_angstrom": 1.531}
{"bond": "C11-C13", "length_angstrom": 1.538}
{"bond": "C13-B14", "length_angstrom": 1.578}
{"bond": "B14-O15", "length_angstrom": 1.363}
{"bond": "B14-O16", "length_angstrom": 1.370}
{"bond": "C11-C17", "length_angstrom": 1.543}
{"bond": "C17-C18", "length_angstrom": 1.551}
{"bond": "C18-C19", "length_angstrom": 1.541}
{"bond": "C19-C20", "length_angstrom": 1.535}
{"bond": "C20-C21", "length_angstrom": 1.487}
{"bond": "C21=N22", "length_angstrom": 1.273}
{"bond": "N22-O23", "length_angstrom": 1.406}
{"bond": "C20-C24", "length_angstrom": 1.531}
{"bond": "C24-C17", "length_angstrom": 1.534}

{"angle": "C1-O2-C3", "value_degrees": 114.3}
{"angle": "O2-C3-O4", "value_degrees": 125.2}
{"angle": "O2-C3-O5", "value_degrees": 109.0}
{"angle": "O4-C3-O5", "value_degrees": 125.8}
{"angle": "C3-O5-B6", "value_degrees": 122.3}
{"angle": "O5-B6-O7", "value_degrees": 123.1}
{"angle": "O5-B6-C8", "value_degrees": 117.0}
{"angle": "O7-B6-C8", "value_degrees": 119.9}
{"angle": "B6-C8-C9", "value_degrees": 108.7}
{"angle": "B6-C8-C11", "value_degrees": 117.4}
{"angle": "C9-C8-C11", "value_degrees": 110.3}
{"angle": "C8-C9-N10", "value_degrees": 179.1}
{"angle": "C8-C11-C12", "value_degrees": 106.9}
{"angle": "C8-C11-C13", "value_degrees": 109.4}

## COC(=O)OB(O)[C@H]1[C@H](NO)[C@]1(Cl)C#Cc1nnns1

{"bond": "C1-O2", "length_angstrom": 1.436}
{"bond": "O2-C3", "length_angstrom": 1.319}
{"bond": "C3=O4", "length_angstrom": 1.209}
{"bond": "C3-O5", "length_angstrom": 1.336}
{"bond": "O5-B6", "length_angstrom": 1.403}
{"bond": "B6-O7", "length_angstrom": 1.337}
{"bond": "B6-C8", "length_angstrom": 1.560}
{"bond": "C8-C9", "length_angstrom": 1.501}
{"bond": "C9-N10", "length_angstrom": 1.428}
{"bond": "N10-O11", "length_angstrom": 1.434}
{"bond": "C9-C12", "length_angstrom": 1.502}
{"bond": "C12-Cl13", "length_angstrom": 1.762}
{"bond": "C12-C14", "length_angstrom": 1.430}
{"bond": "C14#C15", "length_angstrom": 1.208}
{"bond": "C15-C16", "length_angstrom": 1.412}
{"bond": "C16:N17", "length_angstrom": 1.319}
{"bond": "N17:N18", "length_angstrom": 1.350}
{"bond": "N18:N19", "length_angstrom": 1.280}
{"bond": "N19:S20", "length_angstrom": 1.675}
{"bond": "C12-C8", "length_angstrom": 1.525}
{"bond": "S20:C16", "length_angstrom": 1.701}

{"angle": "C1-O2-C3", "value_degrees": 114.3}
{"angle": "O2-C3-O4", "value_degrees": 125.2}
{"angle": "O2-C3-O5", "value_degrees": 108.9}
{"angle": "O4-C3-O5", "value_degrees": 125.9}
{"angle": "C3-O5-B6", "value_degrees": 122.2}
{"angle": "O5-B6-O7", "value_degrees": 123.6}
{"angle": "O5-B6-C8", "value_degrees": 114.7}
{"angle": "O7-B6-C8", "value_degrees": 121.7}
{"angle": "B6-C8-C9", "value_degrees": 120.9}
{"angle": "B6-C8-C12", "value_degrees": 118.3}
{"angle": "C9-C8-C12", "value_degrees": 59.5}
{"angle": "C8-C9-N10", "value_degrees": 115.5}
{"angle": "C8-C9-C12", "value_degrees": 61.0}
{"angle": "N10-C9-C12", "value_degrees": 115.6}

## COC(=O)OB(O)[C@H]1[C@H](NO)[C@@]1(Cl)C#Cc1nnns1

{"bond": "C1-O2", "length_angstrom": 1.437}
{"bond": "O2-C3", "length_angstrom": 1.315}
{"bond": "C3=O4", "length_angstrom": 1.209}
{"bond": "C3-O5", "length_angstrom": 1.340}
{"bond": "O5-B6", "length_angstrom": 1.401}
{"bond": "B6-O7", "length_angstrom": 1.338}
{"bond": "B6-C8", "length_angstrom": 1.559}
{"bond": "C8-C9", "length_angstrom": 1.502}
{"bond": "C9-N10", "length_angstrom": 1.431}
{"bond": "N10-O11", "length_angstrom": 1.437}
{"bond": "C9-C12", "length_angstrom": 1.505}
{"bond": "C12-Cl13", "length_angstrom": 1.755}
{"bond": "C12-C14", "length_angstrom": 1.433}
{"bond": "C14#C15", "length_angstrom": 1.208}
{"bond": "C15-C16", "length_angstrom": 1.411}
{"bond": "C16:N17", "length_angstrom": 1.321}
{"bond": "N17:N18", "length_angstrom": 1.350}
{"bond": "N18:N19", "length_angstrom": 1.280}
{"bond": "N19:S20", "length_angstrom": 1.675}
{"bond": "C12-C8", "length_angstrom": 1.533}
{"bond": "S20:C16", "length_angstrom": 1.699}

{"angle": "C1-O2-C3", "value_degrees": 114.2}
{"angle": "O2-C3-O4", "value_degrees": 125.8}
{"angle": "O2-C3-O5", "value_degrees": 108.8}
{"angle": "O4-C3-O5", "value_degrees": 125.4}
{"angle": "C3-O5-B6", "value_degrees": 122.3}
{"angle": "O5-B6-O7", "value_degrees": 123.7}
{"angle": "O5-B6-C8", "value_degrees": 115.3}
{"angle": "O7-B6-C8", "value_degrees": 120.9}
{"angle": "B6-C8-C9", "value_degrees": 121.7}
{"angle": "B6-C8-C12", "value_degrees": 117.7}
{"angle": "C9-C8-C12", "value_degrees": 59.5}
{"angle": "C8-C9-N10", "value_degrees": 117.0}
{"angle": "C8-C9-C12", "value_degrees": 61.3}
{"angle": "N10-C9-C12", "value_degrees": 116.6}

## COC(=O)OB(O)[C@H]1[C@@H](NO)[C@]1(Cl)C#Cc1nnns1

{"bond": "C1-O2", "length_angstrom": 1.436}
{"bond": "O2-C3", "length_angstrom": 1.318}
{"bond": "C3=O4", "length_angstrom": 1.210}
{"bond": "C3-O5", "length_angstrom": 1.336}
{"bond": "O5-B6", "length_angstrom": 1.400}
{"bond": "B6-O7", "length_angstrom": 1.340}
{"bond": "B6-C8", "length_angstrom": 1.567}
{"bond": "C8-C9", "length_angstrom": 1.500}
{"bond": "C9-N10", "length_angstrom": 1.425}
{"bond": "N10-O11", "length_angstrom": 1.431}
{"bond": "C9-C12", "length_angstrom": 1.518}
{"bond": "C12-Cl13", "length_angstrom": 1.757}
{"bond": "C12-C14", "length_angstrom": 1.431}
{"bond": "C14#C15", "length_angstrom": 1.208}
{"bond": "C15-C16", "length_angstrom": 1.412}
{"bond": "C16:N17", "length_angstrom": 1.318}
{"bond": "N17:N18", "length_angstrom": 1.351}
{"bond": "N18:N19", "length_angstrom": 1.279}
{"bond": "N19:S20", "length_angstrom": 1.676}
{"bond": "C12-C8", "length_angstrom": 1.514}
{"bond": "S20:C16", "length_angstrom": 1.702}

{"angle": "C1-O2-C3", "value_degrees": 114.3}
{"angle": "O2-C3-O4", "value_degrees": 125.2}
{"angle": "O2-C3-O5", "value_degrees": 108.9}
{"angle": "O4-C3-O5", "value_degrees": 125.9}
{"angle": "C3-O5-B6", "value_degrees": 122.2}
{"angle": "O5-B6-O7", "value_degrees": 123.4}
{"angle": "O5-B6-C8", "value_degrees": 116.2}
{"angle": "O7-B6-C8", "value_degrees": 120.2}
{"angle": "B6-C8-C9", "value_degrees": 119.9}
{"angle": "B6-C8-C12", "value_degrees": 122.3}
{"angle": "C9-C8-C12", "value_degrees": 60.5}
{"angle": "C8-C9-N10", "value_degrees": 115.0}
{"angle": "C8-C9-C12", "value_degrees": 60.2}
{"angle": "N10-C9-C12", "value_degrees": 115.8}

## COC(=O)OB(O)[C@H]1OCN[C@]1(C)S(=O)(=O)[C@H](/C=N\O)OC

{"bond": "C1-O2", "length_angstrom": 1.434}
{"bond": "O2-C3", "length_angstrom": 1.319}
{"bond": "C3=O4", "length_angstrom": 1.211}
{"bond": "C3-O5", "length_angstrom": 1.333}
{"bond": "O5-B6", "length_angstrom": 1.402}
{"bond": "B6-O7", "length_angstrom": 1.337}
{"bond": "B6-C8", "length_angstrom": 1.584}
{"bond": "C8-O9", "length_angstrom": 1.428}
{"bond": "O9-C10", "length_angstrom": 1.437}
{"bond": "C10-N11", "length_angstrom": 1.450}
{"bond": "N11-C12", "length_angstrom": 1.464}
{"bond": "C12-C13", "length_angstrom": 1.520}
{"bond": "C12-S14", "length_angstrom": 1.795}
{"bond": "S14=O15", "length_angstrom": 1.432}
{"bond": "S14=O16", "length_angstrom": 1.436}
{"bond": "S14-C17", "length_angstrom": 1.811}
{"bond": "C17-C18", "length_angstrom": 1.502}
{"bond": "C18=N19", "length_angstrom": 1.275}
{"bond": "N19-O20", "length_angstrom": 1.395}
{"bond": "C17-O21", "length_angstrom": 1.398}
{"bond": "O21-C22", "length_angstrom": 1.421}
{"bond": "C12-C8", "length_angstrom": 1.555}

{"angle": "C1-O2-C3", "value_degrees": 114.3}
{"angle": "O2-C3-O4", "value_degrees": 125.0}
{"angle": "O2-C3-O5", "value_degrees": 109.0}
{"angle": "O4-C3-O5", "value_degrees": 126.0}
{"angle": "C3-O5-B6", "value_degrees": 122.3}
{"angle": "O5-B6-O7", "value_degrees": 123.5}
{"angle": "O5-B6-C8", "value_degrees": 114.2}
{"angle": "O7-B6-C8", "value_degrees": 122.3}
{"angle": "B6-C8-O9", "value_degrees": 110.6}
{"angle": "B6-C8-C12", "value_degrees": 116.9}
{"angle": "O9-C8-C12", "value_degrees": 101.4}
{"angle": "C8-O9-C10", "value_degrees": 108.6}
{"angle": "O9-C10-N11", "value_degrees": 108.0}
{"angle": "C10-N11-C12", "value_degrees": 102.8}